## Tautomeric equilibria, computed (gas phase, 298.15 K, ±0.016 eV)

tautomer A	tautomer B	ΔH (A to B) (eV)	ΔG (A to B) (eV)	B at equilibrium (%)
NCSSC=C(N)O	NCSSCC(N)=O	-0.710	-0.710	>99
N=C(O)CSSCN	NCSSCC(N)=O	-0.501	-0.500	>99
NCSSCC=C(O)O	NCSSCCC(=O)O	-0.894	-0.928	>99
OCSSCC=C(O)O	O=C(O)CCSSCO	-1.044	-1.041	>99
OC=CSSCCF	O=CCSSCCF	-0.216	-0.246	>99
[O-][N+](O)=CSSCCO	O=[N+]([O-])CSSCCO	-0.485	-0.473	>99
C=CCC=[N+]([O-])O	C=CCC[N+](=O)[O-]	-0.519	-0.513	>99
CC(C)(C)C=[N+]([O-])O	CC(C)(C)C[N+](=O)[O-]	-0.543	-0.538	>99
CC(C)C=[N+]([O-])O	CC(C)C[N+](=O)[O-]	-0.528	-0.524	>99
CS(=O)(=O)C=[N+]([O-])O	CS(=O)(=O)C[N+](=O)[O-]	-0.553	-0.578	>99
C=[N+]([O-])O	nitromethane, C[N+](=O)[O-]	-0.602	-0.635	>99
[O-][N+](O)=CB(O)O	O=[N+]([O-])CB(O)O	-0.276	-0.296	>99
[O-][N+](O)=CBr	O=[N+]([O-])CBr	-0.516	-0.521	>99